Calculated conformers (isolated molecules, atoms numbered as in the SMILES, hydrogens last, ±0.1 kcal/mol):

**CC(=O)N[C@@](O)(C#N)Cc1ccc(Cl)cc1**

conformer: shape, relative energy (kcal/mol)
1: C1-C2-N4-C5 -174°; C2-N4-C5-O6 -54°; N4-C5-O6-H21 54°; N4-C5-C9-C10 -51°; C5-C9-C10-C11 -80°; hydrogen bond O6-H···O3 1.94 Å, 0.00
2: C1-C2-N4-C5 175°; C2-N4-C5-O6 -50°; N4-C5-O6-H21 56°; N4-C5-C9-C10 51°; C5-C9-C10-C11 -107°; hydrogen bond O6-H···O3 1.99 Å, 0.60
3: C1-C2-N4-C5 -177°; C2-N4-C5-O6 -52°; N4-C5-O6-H21 55°; N4-C5-C9-C10 -177°; C5-C9-C10-C11 95°; hydrogen bond O6-H···O3 1.96 Å, 1.65
4: C1-C2-N4-C5 174°; C2-N4-C5-O6 55°; N4-C5-O6-H21 -55°; N4-C5-C9-C10 -50°; C5-C9-C10-C11 -83°; hydrogen bond O6-H···O3 2.00 Å, 1.73
5: C1-C2-N4-C5 178°; C2-N4-C5-O6 53°; N4-C5-O6-H21 -55°; N4-C5-C9-C10 -52°; C5-C9-C10-C11 94°; hydrogen bond O6-H···O3 1.97 Å, 1.74

**O=C(Cc1ccccc1)/N=C/CO**

1: O1-C2-C3-C4 -109°; C2-C3-C4-C5 -97°; O1-C2-N10-C11 68°; N10-C11-C12-O13 0°; C11-C12-O13-H24 1°; hydrogen bond O13-H···N10 2.07 Å, 0.00
2: O1-C2-C3-C4 110°; C2-C3-C4-C5 -72°; O1-C2-N10-C11 -67°; N10-C11-C12-O13 0°; C11-C12-O13-H24 0°; hydrogen bond O13-H···N10 2.07 Å, 0.01
3: O1-C2-C3-C4 -100°; C2-C3-C4-C5 72°; O1-C2-N10-C11 -42°; N10-C11-C12-O13 -1°; C11-C12-O13-H24 -1°; hydrogen bond O13-H···N10 2.06 Å, 0.87
4: O1-C2-C3-C4 95°; C2-C3-C4-C5 106°; O1-C2-N10-C11 42°; N10-C11-C12-O13 0°; C11-C12-O13-H24 1°; hydrogen bond O13-H···N10 2.07 Å, 0.88
5: O1-C2-C3-C4 14°; C2-C3-C4-C5 -67°; O1-C2-N10-C11 -42°; N10-C11-C12-O13 0°; C11-C12-O13-H24 0°; hydrogen bond O13-H···N10 2.07 Å, 1.21

**O=C(Cc1ccccc1)/N=C\CO**

1: O1-C2-C3-C4 -155°; C2-C3-C4-C5 77°; O1-C2-N10-C11 77°; N10-C11-C12-O13 2°; C11-C12-O13-H24 -62°; hydrogen bond O13-H···O1 2.17 Å, 0.00
2: O1-C2-C3-C4 -117°; C2-C3-C4-C5 81°; O1-C2-N10-C11 79°; N10-C11-C12-O13 127°; C11-C12-O13-H24 -73°, 0.00
3: O1-C2-C3-C4 -104°; C2-C3-C4-C5 82°; O1-C2-N10-C11 63°; N10-C11-C12-O13 -83°; C11-C12-O13-H24 63°; hydrogen bond O13-H···O1 2.08 Å, 0.63

**C/N=C(\CC#N)CC(F)(F)F**

1: N2-C3-C4-C5 85°; N2-C3-C7-C8 106°; C3-C7-C8-F9 63°, 0.00
2: N2-C3-C4-C5 -64°; N2-C3-C7-C8 110°; C3-C7-C8-F9 63°, 0.27

**CC#C[C@@H](C#N)Cc1ccc(C)cc1**

1: C3-C4-C7-C8 173°; C4-C7-C8-C9 -88°, 0.00
2: C3-C4-C7-C8 64°; C4-C7-C8-C9 85°, 0.09
3: C3-C4-C7-C8 63°; C4-C7-C8-C9 85°, 0.10
4: C3-C4-C7-C8 -61°; C4-C7-C8-C9 92°, 0.13
5: C3-C4-C7-C8 -58°; C4-C7-C8-C9 93°, 0.14

**COC/C=C/C(=O)OCc1ccc(C)cc1**

1: C1-O2-C3-C4 179°; O2-C3-C4-C5 -1°; C4-C5-C6-O7 -1°; C5-C6-O8-C9 178°; C6-O8-C9-C10 -87°, 0.00
2: C1-O2-C3-C4 -180°; O2-C3-C4-C5 0°; C4-C5-C6-O7 2°; C5-C6-O8-C9 -178°; C6-O8-C9-C10 82°, 0.10
3: C1-O2-C3-C4 180°; O2-C3-C4-C5 -1°; C4-C5-C6-O7 -1°; C5-C6-O8-C9 -179°; C6-O8-C9-C10 180°, 0.57
4: C1-O2-C3-C4 -180°; O2-C3-C4-C5 0°; C4-C5-C6-O7 179°; C5-C6-O8-C9 -180°; C6-O8-C9-C10 180°, 1.10
5: C1-O2-C3-C4 -179°; O2-C3-C4-C5 0°; C4-C5-C6-O7 -179°; C5-C6-O8-C9 -179°; C6-O8-C9-C10 178°, 1.16